# Conformers of Clc1nn[nH]c1C[C@H]1CC[C@H]2SCC[C@H]12, calculated (gas phase, atoms numbered as in the SMILES, hydrogens last, ±0.1 kcal/mol)

conformer	shape	relative energy (kcal/mol)
1	N5-C6-C7-C8 108°; C6-C7-C8-C9 -176°	0.00
2	N5-C6-C7-C8 102°; C6-C7-C8-C9 -174°	0.03
3	N5-C6-C7-C8 74°; C6-C7-C8-C9 62°	0.78
4	N5-C6-C7-C8 -98°; C6-C7-C8-C9 66°	0.79
5	N5-C6-C7-C8 -82°; C6-C7-C8-C9 -61°	1.00